A distorted molecule: calculated positions (Å) and forces (eV/Å, ±0.009); atoms in the order of the SMILES, hydrogens last

Nc1ccc(/C=C\C(=O)OCC(F)F)cc1

Energy above the relaxed shape: 0.34 eV

atom x y z Fx Fy Fz
N1 3.32 1.66 -3.50 0.03 0.00 -0.04
C2 2.30 0.98 -2.85 -0.03 -0.02 0.03
C3 1.58 -0.03 -3.50 0.04 0.03 -0.03
C4 0.53 -0.65 -2.86 0.00 0.01 0.04
C5 0.14 -0.32 -1.56 0.18 -0.01 -0.33
C6 -0.99 -1.06 -1.01 1.74 0.64 -1.87
C7 -1.58 -1.02 0.15 -4.71 -3.43 1.43
C8 -1.46 -0.33 1.39 0.73 0.98 0.67
O9 -0.61 0.49 1.66 0.15 0.32 0.43
O10 -2.41 -0.69 2.29 0.03 -0.15 -0.35
C11 -2.35 -0.01 3.54 0.04 0.03 -0.02
C12 -1.29 -0.60 4.44 -0.01 -0.02 -0.02
F13 -1.59 -1.89 4.71 0.00 0.02 0.00
F14 -1.31 0.09 5.61 0.00 0.01 0.01
C15 0.87 0.70 -0.91 -0.05 -0.04 0.00
C16 1.92 1.33 -1.55 0.01 0.00 -0.03
H17 3.99 2.10 -2.89 0.00 0.00 0.00
H18 3.75 1.16 -4.25 -0.01 0.01 0.02
H19 1.85 -0.31 -4.51 0.00 0.00 0.00
H20 -0.02 -1.43 -3.39 0.00 0.01 0.00
H21 -1.38 -1.76 -1.74 -0.09 0.00 0.18
H22 -2.49 -1.78 0.23 1.92 1.64 -0.11
H23 -2.14 1.05 3.40 0.00 -0.01 0.00
H24 -3.32 -0.15 4.01 0.01 -0.01 -0.02
H25 -0.29 -0.55 4.02 0.00 0.00 0.00
H26 0.61 0.98 0.09 0.00 0.00 0.01
H27 2.46 2.11 -1.03 0.00 0.01 0.01